Computed enthalpies of isomers (gas phase, 298.15 K)

C4H8OS2 (±0.7 kJ/mol):

| isomer | relative enthalpy (kJ/mol) |
| --- | --- |
| CS/C=C/OCS | 0 |
| CS/C=C\OCS | 2 |

C8H12O3 (±2 kJ/mol):

| isomer | relative enthalpy (kJ/mol) |
| --- | --- |
| CO[C@H]1C[C@H](C=O)CCC1=O | 0 |
| CC#CCC(=O)OCCOC | 128 |

C12H22BrP (±1 kJ/mol):

| isomer | relative enthalpy (kJ/mol) |
| --- | --- |
| CP(C)[C@H]1C[C@@H]2CCC[C@H]2CC[C@H]1Br | 0 |
| CP(C)[C@H]1C[C@H]2CCC[C@@H]2CC[C@@H]1Br | 1 |
| CP(C)[C@H]1C[C@H]2CCC[C@@H]2CC[C@H]1Br | 1 |
| CP(C)[C@H]1C[C@H]2CCC[C@H]2CC[C@@H]1Br | 6 |

C13H11NOS (±1.1 kJ/mol):

| isomer | relative enthalpy (kJ/mol) |
| --- | --- |
| O=C[C@H](/C=C/c1cccs1)c1ccncc1 | 0 |
| O=C[C@H](/C=C\c1cccs1)c1ccncc1 | 7 |

C15H29NO3 (±1.2 kJ/mol):

| isomer | relative enthalpy (kJ/mol) |
| --- | --- |
| CC(C)(C)CC[C@H]1CCN[C@H](CCO)[C@@H](C(=O)O)C1 | 0 |
| CC(C)(C)CC[C@H]1CCN[C@@H](CCO)[C@@H](C(=O)O)C1 | 2 |
| CC(C)(C)CC[C@H]1CCN[C@@H](CCO)[C@H](C(=O)O)C1 | 3 |
| CC(C)(C)CC[C@H]1CCN[C@H](CCO)[C@H](C(=O)O)C1 | 3 |

C20H28N2O2 (±1.4 kJ/mol):

| isomer | relative enthalpy (kJ/mol) |
| --- | --- |
| C[C@H]1C[C@H](C(=O)CN(C)C)[C@@H](CCOC#Cc2ccccc2)[C@@H]1N | 0 |
| C[C@H]1C[C@H](C(=O)CN(C)C)[C@@H](CCOC#Cc2ccccc2)[C@H]1N | 15 |
| C[C@H]1C[C@@H](C(=O)CN(C)C)[C@H](CCOC#Cc2ccccc2)[C@H]1N | 16 |
| C[C@H]1C[C@H](C(=O)CN(C)C)[C@H](CCOC#Cc2ccccc2)[C@@H]1N | 24 |